Calculated isomers of C12H13FO2 (gas phase, 298.15 K, ±3 kJ/mol):

isomer                     ΔH relative to the lowest isomer listed (kJ/mol)
C=CCCC(=O)OCc1ccc(F)cc1    42.2
C=C(C)COC(=O)Cc1ccc(F)cc1  32.2
CC(=O)CCC(=O)Cc1ccc(F)cc1  0.0